## Bond lengths and angles of NNc1c(F)cccc1C(F)F (computed, gas phase, atoms numbered as in the SMILES, hydrogens last)

| bond | length (Å) |
| --- | --- |
| N1-N2 | 1.418 |
| N2-C3 | 1.395 |
| C3:C4 | 1.395 |
| C4-F5 | 1.353 |
| C4:C6 | 1.376 |
| C6:C7 | 1.389 |
| C7:C8 | 1.388 |
| C8:C9 | 1.393 |
| C9-C10 | 1.506 |
| C10-F11 | 1.361 |
| C10-F12 | 1.362 |
| C9:C3 | 1.405 |
| N1-H13 | 1.010 |
| N1-H14 | 1.013 |
| N2-H15 | 1.008 |
| C6-H16 | 1.080 |
| C7-H17 | 1.079 |
| C8-H18 | 1.078 |
| C10-H19 | 1.084 |

| angle | value (degrees) |
| --- | --- |
| N1-N2-C3 | 115.3 |
| N2-C3-C4 | 118.3 |
| N2-C3-C9 | 124.6 |
| C4-C3-C9 | 117.0 |
| C3-C4-F5 | 117.1 |
| C3-C4-C6 | 123.9 |
| F5-C4-C6 | 119.0 |
| C4-C6-C7 | 118.3 |
| C6-C7-C8 | 119.6 |
| C7-C8-C9 | 121.5 |
| C8-C9-C10 | 119.3 |
| C8-C9-C3 | 119.7 |
| C10-C9-C3 | 121.0 |
| C9-C10-F11 | 110.2 |